Computed conformers of C#C[C@@]12CCCS[C@@]1(C(=O)[C@H]1COC[C@H]3CCSC[C@@H]31)C2 (isolated molecules, atoms numbered as in the SMILES, hydrogens last, ±0.1 kcal/mol)

| conformer | shape | energy above the lowest (kcal/mol) |
| --- | --- | --- |
| 1 | S7-C8-C9-O10 -136°; C8-C9-C11-C12 103° | 0.00 |
| 2 | S7-C8-C9-O10 -156°; C8-C9-C11-C12 69° | 4.80 |
| 3 | S7-C8-C9-O10 -167°; C8-C9-C11-C12 72° | 5.55 |
| 4 | S7-C8-C9-O10 -127°; C8-C9-C11-C12 92° | 6.23 |